# Tautomers, computed (isolated molecules, 298.15 K, machine-learned potential, ±0.6 kcal/mol)

| tautomer A | tautomer B | ΔH (A to B) (kcal/mol) | ΔG (A to B) (kcal/mol) | B at equilibrium (%) |
| --- | --- | --- | --- | --- |
| C=CC=C(O)c1ccccc1 | C=CCC(=O)c1ccccc1 | -5.8 | -6.1 | >99 |
| CC=CC(=O)c1ccccc1 | C=CCC(=O)c1ccccc1 | 3.7 | 3.8 | <1 |
| C=Cc1cccc(C(O)=CC#N)c1 | C=Cc1cccc(C(=O)CC#N)c1 | -3.2 | -3.2 | >99 |
| C=Cc1cccc(C(O)=CC(=O)OC)c1 | C=Cc1cccc(C(=O)CC(=O)OC)c1 | 1.7 | 1.2 | 12 |
| C=Cc1cccc(C(O)=CC(C)C)c1 | C=Cc1cccc(C(=O)CC(C)C)c1 | -11.4 | -11.2 | >99 |